Bond dissociation enthalpy by substituent (calculated, gas phase, 298.15 K, from a machine-learned potential, ±0.5 kcal/mol)

| substituent | molecule | product | bond dissociation enthalpy (kcal/mol) |
| --- | --- | --- | --- |
| methylthio | CSC(O)CC(=O)CN(C)C | CS[CH]CC(=O)CN(C)C + [OH] | 92.5 |
| H | CN(C)CC(=O)CCO | [CH2]CC(=O)CN(C)C + [OH] | 96.4 |
| methyl | CC(O)CC(=O)CN(C)C | C[CH]CC(=O)CN(C)C + [OH] | 97.6 |
| hydroxy | CN(C)CC(=O)CC(O)O | CN(C)CC(=O)C[CH]O + [OH] | 98.5 |
| trifluoromethoxy | CN(C)CC(=O)CC(O)OC(F)(F)F | CN(C)CC(=O)C[CH]OC(F)(F)F + [OH] | 104.5 |

| substituent | molecule | product | bond dissociation enthalpy (kcal/mol) |
| --- | --- | --- | --- |
| tert-butyl | CC(C)(C)c1ccc2cccnc2c1 | CC(C)(C)c1[c]c2ncccc2cc1 + [H] | 113.7 |
| dimethylamino | CN(C)c1ccc2cccnc2c1 | CN(C)c1[c]c2ncccc2cc1 + [H] | 114.0 |
| acetyl | CC(=O)c1ccc2cccnc2c1 | CC(=O)c1[c]c2ncccc2cc1 + [H] | 114.1 |
| isopropyl | CC(C)c1ccc2cccnc2c1 | CC(C)c1[c]c2ncccc2cc1 + [H] | 114.8 |
| amino | Nc1ccc2cccnc2c1 | Nc1[c]c2ncccc2cc1 + [H] | 115.8 |

| substituent | molecule | product | bond dissociation enthalpy (kcal/mol) |
| --- | --- | --- | --- |
| 2-thienyl | C=C(C)CC(N)c1cccs1 | C=C(C)CC([NH])c1cccs1 + [H] | 101.9 |
| cyanomethyl | C=C(C)CC(N)CC#N | C=C(C)CC([NH])CC#N + [H] | 102.2 |
| carboxy | C=C(C)CC(N)C(=O)O | C=C(C)CC([NH])C(=O)O + [H] | 102.8 |
| cyano | C=C(C)CC(N)C#N | C=C(C)CC([NH])C#N + [H] | 103.1 |
| acetoxy | C=C(C)CC(N)OC(C)=O | C=C(C)CC([NH])OC(C)=O + [H] | 103.2 |